**Weakest bonds (calculated, gas phase, 298.15 K, from a machine-learned potential, ±2 kJ/mol)**

molecule,weakest bond,bond dissociation enthalpy (kJ/mol)
O=[N+]([O-])OCc1ccc(Cl)cc1,N-O,172.4
CC(=O)OCOC(=O)CO[N+](=O)[O-],N-O,176.3
CCc1cccnc1OOC,O-O,84.2
COc1ccc(CCOO)cc1,O-O,184.3
C[Si](C)(C)CC(=O)OO,O-O,190.8
O=Cc1cccnc1N[N+](=O)[O-],N-N,148.8
COOCCCC(N)=O,O-O,160.2